Geometry and vibrations (calculated, isolated molecules, Å, at the energy minimum)

CC[C@H]1CNCO[C@H]2[C@@H](CN(C)C)C[C@H](S)C[C@@H]12, C14H28N2OS:

46
CC[C@H]1CNCO[C@H]2[C@@H](CN(C)C)C[C@H](S)C[C@@H]12 C14H28N2OS
H 0.404 4.571 1.098
C 2.024 -0.173 -1.121
H -1.143 -5.624 -0.793
H -1.595 3.983 0.120
C 0.907 3.652 0.787
H 0.611 -1.453 0.911
H -2.832 1.330 -1.909
H 1.079 -3.524 1.075
C -0.613 0.088 0.156
N -0.487 -3.703 -0.310
N -2.465 2.097 0.052
C 1.378 1.187 -0.859
C -1.312 2.968 -0.164
H -1.692 -2.326 0.752
H -1.304 0.076 1.004
H 1.462 -2.259 -1.295
H 1.055 0.846 1.219
C -2.572 1.009 -0.893
H 2.719 4.220 1.831
H -1.012 2.999 -1.220
H 2.641 2.504 1.442
H -2.311 -4.693 0.167
H 0.574 -5.172 0.715
C -0.141 2.540 0.723
C -1.030 -2.364 -0.133
C 0.456 1.169 0.362
C 0.035 -1.284 -0.004
C 2.049 3.365 1.754
H 0.390 -1.129 -2.106
C -1.556 -4.629 -0.634
H -1.644 -2.137 -1.007
H -3.343 0.321 -0.528
S 3.238 -0.635 0.171
H 0.799 1.458 -1.746
H 2.575 -0.139 -2.060
H -0.431 -4.153 1.768
H -2.053 -4.311 -1.548
H 2.160 1.937 -0.740
H -3.330 2.617 0.076
O -1.339 0.362 -1.048
H 4.056 0.410 -0.004
H 1.662 3.152 2.751
H 1.304 3.850 -0.212
C 0.216 -4.156 0.875
C 0.982 -1.286 -1.201
H -0.567 2.435 1.727

Vibrational wavenumbers, cm⁻¹: 39, 47, 73, 85, 89, 116, 146, 151, 174, 179, 201, 210, 226, 247, 258, 263, 281, 295, 310, 335, 359, 366, 380, 395, 418, 456, 472, 521, 529, 541, 623, 640, 655, 695, 760, 793, 836, 864, 881, 894, 907, 914, 921, 928, 964, 984, 993, 1019, 1044, 1062, 1066, 1069, 1073, 1100, 1108, 1121, 1127, 1135, 1143, 1160, 1171, 1178, 1185, 1188, 1198, 1223, 1225, 1259, 1274, 1283, 1291, 1299, 1307, 1312, 1318, 1328, 1342, 1352, 1358, 1365, 1374, 1381, 1396, 1400, 1414, 1416, 1420, 1422, 1436, 1443, 1470, 1474, 1479, 1492, 1494, 1495, 1498, 1504, 1507, 1509, 1510, 1517, 1518, 1538, 2697, 2890, 2927, 2934, 2971, 2984, 3006, 3007, 3024, 3031, 3032, 3034, 3038, 3042, 3047, 3059, 3072, 3072, 3074, 3075, 3082, 3089, 3102, 3106, 3114, 3122, 3127, 3565
Zero-point energy: 260.9 kcal/mol
Entropy at 298.15 K (vibrations below 60 cm^-1 counted as 60): 587.8 J/(mol K)
Rotational constants (GHz): 0.502, 0.279, 0.202

CC[C@H]1CO[C@H](C(C)(C)[C@@H](C=O)C(C)(C)C)[C@@H](Br)C1, C16H29BrO2:

48
CC[C@H]1CO[C@H](C(C)(C)[C@@H](C=O)C(C)(C)C)[C@@H](Br)C1 C16H29BrO2
H 1.960 4.881 1.689
H 3.277 4.923 2.858
H -0.074 1.526 3.518
H 0.694 -2.988 1.042
C -1.958 -1.365 -2.053
H 1.547 -1.003 1.294
C -0.174 0.147 1.879
H -0.232 0.970 -1.892
C -1.378 -0.946 -3.410
H -1.075 -3.358 -2.231
Br -0.991 -1.197 3.047
H -3.435 0.247 -1.947
H -1.899 -0.779 0.007
H 2.935 2.477 3.324
H -3.956 -1.178 -2.853
H 2.144 -1.864 -0.908
O 1.307 0.659 0.099
C 0.740 -0.446 0.796
H -2.733 -3.216 -2.794
H -1.483 0.125 -3.587
H -3.900 -1.221 -1.088
C 2.112 1.510 0.896
H -1.044 -2.840 0.850
O -1.682 1.611 -0.671
C 0.603 1.093 2.782
H -2.400 -3.259 -1.064
H 2.553 2.224 0.204
H 3.443 3.983 1.384
H -1.015 0.662 1.424
C -3.398 -0.841 -1.979
C 1.292 2.188 1.975
H 2.921 0.925 1.357
H -1.931 -1.457 -4.200
C -2.035 -2.891 -2.021
H 1.514 3.425 3.702
H 1.412 -0.631 -1.924
H 0.914 -2.323 -2.079
C 0.134 -1.376 -0.295
H -0.067 -3.537 -0.438
C 1.210 -1.546 -1.376
H 1.357 0.520 3.331
C 2.740 4.283 2.160
C -0.097 -2.766 0.325
C -1.192 -0.743 -0.826
H -0.327 -1.208 -3.517
H 0.529 2.796 1.479
C 2.139 3.080 2.876
C -1.003 0.728 -1.149

Vibrational wavenumbers, cm⁻¹: 26, 51, 64, 73, 80, 112, 122, 139, 150, 161, 201, 218, 230, 240, 242, 261, 270, 280, 282, 296, 302, 308, 334, 363, 372, 378, 396, 400, 423, 432, 448, 459, 471, 489, 506, 535, 562, 632, 748, 776, 778, 816, 867, 903, 910, 926, 947, 953, 959, 964, 966, 972, 986, 1012, 1018, 1029, 1036, 1056, 1062, 1073, 1102, 1108, 1126, 1138, 1154, 1179, 1185, 1206, 1216, 1223, 1237, 1250, 1258, 1273, 1279, 1304, 1309, 1318, 1336, 1357, 1368, 1370, 1373, 1402, 1403, 1405, 1407, 1408, 1421, 1423, 1432, 1432, 1440, 1487, 1488, 1488, 1492, 1497, 1498, 1501, 1504, 1510, 1510, 1516, 1516, 1522, 1526, 1534, 1755, 2966, 2969, 2990, 3017, 3019, 3030, 3032, 3036, 3038, 3038, 3040, 3040, 3053, 3064, 3089, 3102, 3103, 3108, 3108, 3109, 3115, 3120, 3122, 3130, 3132, 3135, 3140, 3150, 3162
Zero-point energy: 269.3 kcal/mol
Entropy at 298.15 K (vibrations below 60 cm^-1 counted as 60): 629.7 J/(mol K)
Rotational constants (GHz): 0.388, 0.218, 0.172

CC[C@H]1CO[C@](Cl)(SC(=O)N[C@H]2CCC[C@H](C(F)(F)F)C2)O1, C13H19ClF3NO3S:

41
CC[C@H]1CO[C@](Cl)(SC(=O)N[C@H]2CCC[C@H](C(F)(F)F)C2)O1 C13H19ClF3NO3S
C 2.348 -1.681 -0.103
C 2.225 -1.695 -1.625
H -1.251 3.219 2.676
H 1.427 3.420 0.280
H 2.786 -2.544 -2.020
C 0.777 -1.840 -2.080
F -0.363 -4.196 2.033
H -0.628 4.626 0.053
H -0.271 4.675 2.544
C 0.121 -3.067 -1.446
Cl -1.398 0.481 1.062
S -1.950 1.202 -1.810
O 0.215 1.932 -0.416
F 0.178 -5.385 0.321
H 0.734 -1.947 -3.164
H 1.771 -2.885 1.597
C -1.109 4.134 2.097
N 0.057 -0.619 -1.731
H -0.312 -2.170 0.457
F -1.703 -4.335 0.354
H 3.400 -1.628 0.179
H 2.658 -0.792 -2.059
H -2.219 5.916 1.573
H 2.243 -3.811 0.178
C -0.413 -4.238 0.694
H -2.637 5.247 3.148
C -2.367 4.989 2.126
H -0.922 -3.113 -1.752
H 0.621 -3.958 -1.832
C 1.704 -2.920 0.510
H -3.202 4.456 1.677
C -0.710 3.746 0.693
H 1.871 -0.787 0.311
H 0.500 0.074 -1.151
H 0.736 2.359 1.545
O -1.725 2.906 0.090
O -1.700 -1.013 -3.116
C 0.244 -3.031 0.075
C -1.145 1.728 -0.287
C 0.544 2.881 0.606
C -1.132 -0.337 -2.287

Vibrational wavenumbers, cm⁻¹: 14, 24, 37, 40, 60, 68, 73, 91, 111, 127, 145, 174, 189, 198, 224, 245, 249, 255, 280, 292, 323, 364, 384, 395, 399, 411, 421, 444, 465, 468, 482, 498, 506, 562, 575, 642, 666, 688, 719, 743, 786, 799, 828, 851, 863, 884, 886, 915, 920, 929, 968, 983, 1008, 1028, 1034, 1040, 1065, 1080, 1082, 1118, 1121, 1135, 1135, 1159, 1172, 1186, 1192, 1198, 1243, 1250, 1254, 1283, 1292, 1306, 1317, 1324, 1332, 1349, 1364, 1378, 1383, 1384, 1389, 1397, 1408, 1422, 1432, 1434, 1483, 1488, 1495, 1502, 1508, 1513, 1516, 1517, 1562, 1748, 3020, 3032, 3037, 3038, 3045, 3046, 3058, 3060, 3064, 3073, 3082, 3086, 3088, 3102, 3119, 3122, 3136, 3158, 3607
Zero-point energy: 203.9 kcal/mol
Entropy at 298.15 K (vibrations below 60 cm^-1 counted as 60): 653.8 J/(mol K)
Rotational constants (GHz): 0.399, 0.135, 0.126

CC[C@H]1CO[C@](Cl)(SC(=O)N[C@@H]2CCC[C@H](C(F)(F)F)C2)O1, C13H19ClF3NO3S:

41
CC[C@H]1CO[C@](Cl)(SC(=O)N[C@@H]2CCC[C@H](C(F)(F)F)C2)O1 C13H19ClF3NO3S
N -0.344 -0.965 1.365
H 3.796 -3.785 -0.424
C 1.521 -2.449 1.826
C 2.806 -3.480 -0.088
H 2.135 -2.856 -2.038
H 1.600 -2.026 2.826
F 2.724 -5.047 2.364
H -3.035 4.578 -0.000
H 0.843 -3.308 1.878
Cl -4.735 2.192 1.216
C 3.474 -3.939 2.282
O -2.242 3.049 1.151
H -1.250 4.499 0.119
H 2.894 -1.584 -1.101
H 3.582 -2.079 1.348
C 0.947 -1.414 0.869
H -0.967 -1.642 1.774
C -0.854 0.232 0.985
H 0.145 -2.801 -0.553
H -3.868 3.754 -2.139
H 1.593 -0.533 0.858
C -2.162 3.920 0.021
O -0.263 1.040 0.305
C 2.887 -2.923 1.333
C -2.084 4.622 -3.010
H -2.558 4.954 -3.931
H 2.173 -4.371 -0.083
C 2.216 -2.440 -1.034
H -1.060 4.334 -3.246
H 0.452 -1.191 -1.205
S -2.506 0.473 1.664
O -2.892 1.831 -0.609
C 0.852 -1.965 -0.550
F 3.586 -3.451 3.525
C -2.850 3.457 -2.396
C -2.163 2.953 -1.150
H -2.044 5.475 -2.333
H -2.923 2.635 -3.108
C -2.969 1.966 0.749
F 4.698 -4.322 1.900
H -1.151 2.606 -1.361

Vibrational wavenumbers, cm⁻¹: 10, 22, 32, 44, 49, 66, 90, 101, 110, 119, 134, 145, 176, 191, 199, 232, 246, 250, 282, 297, 317, 332, 339, 380, 400, 411, 417, 442, 458, 465, 476, 486, 530, 554, 574, 590, 649, 686, 700, 780, 795, 800, 847, 848, 857, 889, 891, 896, 937, 968, 969, 981, 991, 1031, 1045, 1063, 1089, 1095, 1106, 1107, 1129, 1137, 1142, 1161, 1185, 1186, 1190, 1210, 1220, 1246, 1250, 1288, 1292, 1294, 1308, 1320, 1336, 1352, 1354, 1367, 1376, 1385, 1388, 1390, 1409, 1421, 1434, 1434, 1490, 1496, 1500, 1500, 1511, 1514, 1514, 1519, 1531, 1745, 3020, 3025, 3030, 3036, 3040, 3040, 3050, 3051, 3063, 3080, 3092, 3095, 3098, 3103, 3106, 3116, 3128, 3155, 3614
Zero-point energy: 203.6 kcal/mol
Entropy at 298.15 K (vibrations below 60 cm^-1 counted as 60): 661.4 J/(mol K)
Rotational constants (GHz): 0.531, 0.083, 0.077